Reaction thermochemistry (computed, gas phase, 298.15 K, from a machine-learned potential, ±3 kJ/mol):

reaction	type	reaction enthalpy (kJ/mol)	Gibbs energy of reaction (kJ/mol)
O=Cn1cnnc1NO + CO (methanol) -> COC(O)n1cnnc1NO	addition of methanol to the carbonyl group	-36	18
O=Cn1cnnc1NO + CN (methylamine) -> CN=Cn1cnnc1NO + O (water)	imine formation with methylamine	-13	-7
CN=C(C)S(C)=O + ClCl (chlorine) -> CC(=NCCl)S(C)=O + Cl (hydrogen chloride)	chlorination of a saturated carbon	-117	-114
CN=C(C)S(C)=O + C (methane) -> CC (ethane) + CN=CS(C)=O	exchange of groups with methane	33	31
C=CCC=CCN=[N+]=[N-] + C (methane) -> C=CCC=CC + CN=[N+]=[N-] (methyl azide)	exchange of groups with methane	19	8
C=CCC=CCN=[N+]=[N-] + O (water) -> CC(O)CC=CCN=[N+]=[N-]	addition of water to the C=C bond	-54	-7